Torsional profiles of CC(C)O (2-propanol) (computed, isolated molecules, the rest relaxed at each angle, atoms numbered as in the SMILES, hydrogens last, ±0.004 eV):

C1-C2-O4-H12 angle (degrees): relative energy (eV)
0: 0.049
30: 0.018
60: 0.000
90: 0.029
120: 0.049
150: 0.022
180: 0.000
210: 0.022
240: 0.049
270: 0.029
300: 0.000
330: 0.018